Calculated bond dissociation enthalpy by substituent (gas phase, 298.15 K, ±0.5 kcal/mol):

substituent	molecule	product	bond dissociation enthalpy (kcal/mol)
trifluoromethyl	C#CN1CCC(C(F)(F)F)CC1	C#CN1C[CH]C(C(F)(F)F)CC1 + [H]	101.6
formyl	C#CN1CCC(C=O)CC1	C#CN1C[CH]C(C=O)CC1 + [H]	101.4
carboxy	C#CN1CCC(C(=O)O)CC1	C#CN1C[CH]C(C(=O)O)CC1 + [H]	101.2
tert-butyl	C#CN1CCC(C(C)(C)C)CC1	C#CN1C[CH]C(C(C)(C)C)CC1 + [H]	99.9
mercapto	C#CN1CCC(S)CC1	C#CN1C[CH]C(S)CC1 + [H]	100.9
acetamido	C#CN1CCC(NC(C)=O)CC1	C#CN1C[CH]C(NC(C)=O)CC1 + [H]	95.5
ethynyl	C#CC1CCN(C#C)CC1	C#CC1[CH]CN(C#C)CC1 + [H]	101.9
methylthio	C#CN1CCC(SC)CC1	C#CN1C[CH]C(SC)CC1 + [H]	100.3

substituent	molecule	product	bond dissociation enthalpy (kcal/mol)
formyl	O=CCC#CCS	[CH2]C=O + [C]#CCS	116.6
methylthio	CSCC#CCS	[CH2]SC + [C]#CCS	116.8
acetamido	CC(=O)NCC#CCS	[CH2]NC(C)=O + [C]#CCS	116.6
methyl	CCC#CCS	[CH2]C + [C]#CCS	124.4
hydroxymethyl	OCCC#CCS	[CH2]CO + [C]#CCS	126.5
phenyl	SCC#CCc1ccccc1	[C]#CCS + [CH2]c1ccccc1	111.7
methoxy	COCC#CCS	[CH2]OC + [C]#CCS	119.5
isopropyl	CC(C)CC#CCS	[CH2]C(C)C + [C]#CCS	125.9

substituent	molecule	product	bond dissociation enthalpy (kcal/mol)
fluoro	COP(=O)(OC)OCC(O)CF	COP(=O)(OC)OC[CH]CF + [OH]	100.2
isopropyl	COP(=O)(OC)OCC(O)CC(C)C	COP(=O)(OC)OC[CH]CC(C)C + [OH]	97.6
methylthio	COP(=O)(OC)OCC(O)CSC	COP(=O)(OC)OC[CH]CSC + [OH]	98.2
H	COP(=O)(OC)OCC(C)O	C[CH]COP(=O)(OC)OC + [OH]	99.3
tert-butyl	COP(=O)(OC)OCC(O)CC(C)(C)C	COP(=O)(OC)OC[CH]CC(C)(C)C + [OH]	98.3
trifluoromethyl	COP(=O)(OC)OCC(O)CC(F)(F)F	COP(=O)(OC)OC[CH]CC(F)(F)F + [OH]	99.2